Calculated electron affinities of radicals (gas phase, 298.15 K, from a machine-learned potential, ±0.5 kcal/mol)

radical: anion; electron affinity (kcal/mol)
[S]c1nc(-c2ccccc2)co1: [S-]c1nc(-c2ccccc2)co1; 65.6